Calculated bond strengths of CC(=O)OCC=CN (isolated molecules, 298.15 K, from a machine-learned potential, ±1.9 kJ/mol)

bond: radicals formed; bond dissociation enthalpy (kJ/mol)
C-C: [CH3] + NC=CCO[C]=O; 394
C-O: C[C]=O + NC=CC[O]; 423
C-O: CC([O])=O + [CH2]C=CN; 312
C-C: [CH2]OC(C)=O + [CH]=CN; 439
C-N: [CH]=CCOC(C)=O + [NH2]; 444
C-H: [CH2]C(=O)OCC=CN + [H]; 412
C-H: CC(=O)O[CH]C=CN + [H]; 355
C-H: CC(=O)OC[C]=CN + [H]; 471
C-H: CC(=O)OCC=[C]N + [H]; 446
N-H: CC(=O)OCC=C[NH] + [H]; 382